Bond strengths (calculated, isolated molecules, 298.15 K, ±2 kJ/mol)

**OCCCSSCc1cccs1**

{"bond": "C-S", "radicals_formed": "OCCCS[S] + [CH2]c1cccs1", "bond_dissociation_enthalpy_kj_per_mol": 191}
{"bond": "C-S", "radicals_formed": "[CH2]CCO + [S]SCc1cccs1", "bond_dissociation_enthalpy_kj_per_mol": 261}
{"bond": "S-S", "radicals_formed": "OCCC[S] + [S]Cc1cccs1", "bond_dissociation_enthalpy_kj_per_mol": 290}
{"bond": "C-H", "radicals_formed": "OCCCSS[CH]c1cccs1 + hydrogen atom, [H]", "bond_dissociation_enthalpy_kj_per_mol": 361}
{"bond": "C-C", "radicals_formed": "[CH2]CO + [CH2]SSCc1cccs1", "bond_dissociation_enthalpy_kj_per_mol": 361}
{"bond": "C-C", "radicals_formed": "[CH2]O + [CH2]CSSCc1cccs1", "bond_dissociation_enthalpy_kj_per_mol": 362}
{"bond": "C-H", "radicals_formed": "OCC[CH]SSCc1cccs1 + hydrogen atom, [H]", "bond_dissociation_enthalpy_kj_per_mol": 391}
{"bond": "C-O", "radicals_formed": "hydroxyl radical, [OH] + [CH2]CCSSCc1cccs1", "bond_dissociation_enthalpy_kj_per_mol": 396}
{"bond": "C-H", "radicals_formed": "O[CH]CCSSCc1cccs1 + hydrogen atom, [H]", "bond_dissociation_enthalpy_kj_per_mol": 397}
{"bond": "C-H", "radicals_formed": "OC[CH]CSSCc1cccs1 + hydrogen atom, [H]", "bond_dissociation_enthalpy_kj_per_mol": 412}
{"bond": "C-C", "radicals_formed": "[CH2]SSCCCO + [c]1cccs1", "bond_dissociation_enthalpy_kj_per_mol": 436}
{"bond": "O-H", "radicals_formed": "[O]CCCSSCc1cccs1 + hydrogen atom, [H]", "bond_dissociation_enthalpy_kj_per_mol": 440}
{"bond": "C-H", "radicals_formed": "OCCCSSCc1c[c]cs1 + hydrogen atom, [H]", "bond_dissociation_enthalpy_kj_per_mol": 484}
{"bond": "C-H", "radicals_formed": "OCCCSSCc1[c]ccs1 + hydrogen atom, [H]", "bond_dissociation_enthalpy_kj_per_mol": 486}
{"bond": "C-H", "radicals_formed": "OCCCSSCc1cc[c]s1 + hydrogen atom, [H]", "bond_dissociation_enthalpy_kj_per_mol": 493}

**CC(Oc1ccccc1)C(C)c1cnccn1**

{"bond": "C-O", "radicals_formed": "C[CH]C(C)c1cnccn1 + phenoxy radical, [O]c1ccccc1", "bond_dissociation_enthalpy_kj_per_mol": 287}
{"bond": "C-C", "radicals_formed": "C[CH]Oc1ccccc1 + C[CH]c1cnccn1", "bond_dissociation_enthalpy_kj_per_mol": 309}
{"bond": "C-C", "radicals_formed": "CC([CH]c1cnccn1)Oc1ccccc1 + methyl radical, [CH3]", "bond_dissociation_enthalpy_kj_per_mol": 324}
{"bond": "C-H", "radicals_formed": "C[C](c1cnccn1)C(C)Oc1ccccc1 + hydrogen atom, [H]", "bond_dissociation_enthalpy_kj_per_mol": 358}
{"bond": "C-C", "radicals_formed": "methyl radical, [CH3] + CC([CH]Oc1ccccc1)c1cnccn1", "bond_dissociation_enthalpy_kj_per_mol": 369}
{"bond": "C-H", "radicals_formed": "C[C](Oc1ccccc1)C(C)c1cnccn1 + hydrogen atom, [H]", "bond_dissociation_enthalpy_kj_per_mol": 400}
{"bond": "C-C", "radicals_formed": "C[CH]C(C)Oc1ccccc1 + [c]1cnccn1", "bond_dissociation_enthalpy_kj_per_mol": 414}
{"bond": "C-H", "radicals_formed": "[CH2]C(c1cnccn1)C(C)Oc1ccccc1 + hydrogen atom, [H]", "bond_dissociation_enthalpy_kj_per_mol": 426}
{"bond": "C-H", "radicals_formed": "[CH2]C(Oc1ccccc1)C(C)c1cnccn1 + hydrogen atom, [H]", "bond_dissociation_enthalpy_kj_per_mol": 426}
{"bond": "C-O", "radicals_formed": "CC([O])C(C)c1cnccn1 + phenyl radical, [c]1ccccc1", "bond_dissociation_enthalpy_kj_per_mol": 427}
{"bond": "C-H", "radicals_formed": "CC(Oc1ccccc1)C(C)c1cnc[c]n1 + hydrogen atom, [H]", "bond_dissociation_enthalpy_kj_per_mol": 449}
{"bond": "C-H", "radicals_formed": "CC(Oc1ccccc1)C(C)c1[c]nccn1 + hydrogen atom, [H]", "bond_dissociation_enthalpy_kj_per_mol": 449}
{"bond": "C-H", "radicals_formed": "CC(Oc1ccccc1)C(C)c1cn[c]cn1 + hydrogen atom, [H]", "bond_dissociation_enthalpy_kj_per_mol": 451}
{"bond": "C-H", "radicals_formed": "CC(Oc1[c]cccc1)C(C)c1cnccn1 + hydrogen atom, [H]", "bond_dissociation_enthalpy_kj_per_mol": 469}
{"bond": "C-H", "radicals_formed": "CC(Oc1c[c]ccc1)C(C)c1cnccn1 + hydrogen atom, [H]", "bond_dissociation_enthalpy_kj_per_mol": 470}
{"bond": "C-H", "radicals_formed": "CC(Oc1cc[c]cc1)C(C)c1cnccn1 + hydrogen atom, [H]", "bond_dissociation_enthalpy_kj_per_mol": 476}